Binding of pairs of molecules (calculated, gas phase, best geometry found, against the relaxed molecules far apart, from a machine-learned potential, ±0.4 kJ/mol)

pair: energy gained on contact (kJ/mol)
C#C[C@@H]1C=CC1 with N: 13.5
O=C(O)CO with Cc1ccccc1: 26.7

16
C#C[C@@H]1C=CC1 and N, energy gained on contact 13.5 kJ/mol
C -1.777 -1.572 0.061
C -1.244 -0.498 -0.073
C -0.591 0.795 -0.218
C 0.839 0.910 0.293
C 0.539 1.850 1.197
C -0.937 1.875 0.870
H -2.260 -2.510 0.180
H -0.725 1.164 -1.236
H 1.731 0.384 -0.012
H 1.130 2.406 1.910
H -1.330 2.807 0.467
H -1.600 1.505 1.650
N 1.690 -2.031 -1.223
H 1.664 -2.263 -2.207
H 2.141 -2.807 -0.757
H 0.729 -2.015 -0.901

24
O=C(O)CO and Cc1ccccc1, energy gained on contact 26.7 kJ/mol
O 0.958 0.254 -1.845
C 0.110 -0.579 -2.053
O -0.592 -1.201 -1.109
C -0.267 -1.027 -3.442
O 0.493 -0.351 -4.404
H -0.309 -0.862 -0.244
H -1.334 -0.839 -3.583
H -0.110 -2.106 -3.507
H 1.078 0.239 -3.914
C 1.755 1.650 0.997
C 0.569 0.824 1.402
C 0.731 -0.474 1.891
C -0.368 -1.235 2.284
C -1.651 -0.708 2.191
C -1.826 0.583 1.703
C -0.726 1.339 1.312
H 2.085 2.277 1.826
H 1.508 2.296 0.157
H 2.587 1.016 0.698
H 1.726 -0.893 1.959
H -0.220 -2.240 2.654
H -2.505 -1.299 2.487
H -2.820 0.999 1.618
H -0.871 2.338 0.922